Calculated conformers (isolated molecules, atoms numbered as in the SMILES, hydrogens last, machine-learned potential, ±0.1 kcal/mol)

C=CO[C@H](/C=C/c1ccco1)c1ccc(F)cc1:

conformer: shape | ΔE (kcal/mol)
- 1: C1-C2-O3-C4 -3°; C2-O3-C4-C5 -164°; O3-C4-C5-C6 -1°; C5-C6-C7-C8 179°; O3-C4-C12-C13 -143° | 0.00
- 2: C1-C2-O3-C4 7°; C2-O3-C4-C5 -82°; O3-C4-C5-C6 -5°; C5-C6-C7-C8 -178°; O3-C4-C12-C13 -109° | 0.55
- 3: C1-C2-O3-C4 0°; C2-O3-C4-C5 -76°; O3-C4-C5-C6 132°; C5-C6-C7-C8 179°; O3-C4-C12-C13 -144° | 0.96
- 4: C1-C2-O3-C4 -172°; C2-O3-C4-C5 -167°; O3-C4-C5-C6 -131°; C5-C6-C7-C8 -180°; O3-C4-C12-C13 -144° | 1.06
- 5: C1-C2-O3-C4 -170°; C2-O3-C4-C5 -171°; O3-C4-C5-C6 1°; C5-C6-C7-C8 -180°; O3-C4-C12-C13 -136° | 1.13

C=CO[C@H](/C=C\c1cccs1)CC#N:

- 1: C1-C2-O3-C4 -1°; C2-O3-C4-C5 -78°; O3-C4-C5-C6 127°; C5-C6-C7-C8 43°; O3-C4-C12-C13 -176° | 0.00
- 2: C1-C2-O3-C4 -1°; C2-O3-C4-C5 -76°; O3-C4-C5-C6 134°; C5-C6-C7-C8 37°; O3-C4-C12-C13 64° | 1.16
- 3: C1-C2-O3-C4 4°; C2-O3-C4-C5 -160°; O3-C4-C5-C6 96°; C5-C6-C7-C8 -34°; O3-C4-C12-C13 63° | 1.84
- 4: C1-C2-O3-C4 1°; C2-O3-C4-C5 -70°; O3-C4-C5-C6 -59°; C5-C6-C7-C8 22°; O3-C4-C12-C13 -171° | 3.42
- 5: C1-C2-O3-C4 1°; C2-O3-C4-C5 -161°; O3-C4-C5-C6 167°; C5-C6-C7-C8 -51°; O3-C4-C12-C13 63° | 3.48

C=CO[C@H](/C=C/c1cccs1)OC(C)=O:

- 1: C1-C2-O3-C4 -1°; C2-O3-C4-C5 -166°; O3-C4-C5-C6 135°; C5-C6-C7-C8 -180°; O3-C4-O12-C13 -141° | 0.00
- 2: C1-C2-O3-C4 -2°; C2-O3-C4-C5 -166°; O3-C4-C5-C6 135°; C5-C6-C7-C8 179°; O3-C4-O12-C13 -144° | 0.01
- 3: C1-C2-O3-C4 1°; C2-O3-C4-C5 -164°; O3-C4-C5-C6 -127°; C5-C6-C7-C8 -178°; O3-C4-O12-C13 -129° | 0.97
- 4: C1-C2-O3-C4 -166°; C2-O3-C4-C5 -162°; O3-C4-C5-C6 -128°; C5-C6-C7-C8 -179°; O3-C4-O12-C13 -100° | 1.29
- 5: C1-C2-O3-C4 -166°; C2-O3-C4-C5 -167°; O3-C4-C5-C6 127°; C5-C6-C7-C8 3°; O3-C4-O12-C13 -103° | 1.94

C=CO[C@H](/C=C\c1cccs1)OC(C)=O:

- 1: C1-C2-O3-C4 3°; C2-O3-C4-C5 -166°; O3-C4-C5-C6 98°; C5-C6-C7-C8 -32°; O3-C4-O12-C13 -129° | 0.00
- 2: C1-C2-O3-C4 -176°; C2-O3-C4-C5 -162°; O3-C4-C5-C6 95°; C5-C6-C7-C8 -34°; O3-C4-O12-C13 -100° | 0.38
- 3: C1-C2-O3-C4 -163°; C2-O3-C4-C5 -165°; O3-C4-C5-C6 144°; C5-C6-C7-C8 25°; O3-C4-O12-C13 -100° | 0.42
- 4: C1-C2-O3-C4 6°; C2-O3-C4-C5 -83°; O3-C4-C5-C6 141°; C5-C6-C7-C8 30°; O3-C4-O12-C13 -85° | 0.67

C=CO[C@H](/C=C/c1ccncc1)B(O)O:

- 1: C1-C2-O3-C4 175°; C2-O3-C4-C5 -76°; O3-C4-C5-C6 -7°; C5-C6-C7-C8 170°; O3-C4-B13-O14 180° | 0.00
- 2: C1-C2-O3-C4 1°; C2-O3-C4-C5 -72°; O3-C4-C5-C6 150°; C5-C6-C7-C8 11°; O3-C4-B13-O14 -177° | 0.19
- 3: C1-C2-O3-C4 -2°; C2-O3-C4-C5 -166°; O3-C4-C5-C6 -7°; C5-C6-C7-C8 -10°; O3-C4-B13-O14 -162° | 0.30

C=CO[C@H](/C=C\c1ccncc1)B(O)O:

- 1: C1-C2-O3-C4 -2°; C2-O3-C4-C5 -167°; O3-C4-C5-C6 136°; C5-C6-C7-C8 -142°; O3-C4-B13-O14 -158° | 0.00
- 2: C1-C2-O3-C4 158°; C2-O3-C4-C5 -64°; O3-C4-C5-C6 -27°; C5-C6-C7-C8 -43°; O3-C4-B13-O14 -8° | 4.62
- 3: C1-C2-O3-C4 3°; C2-O3-C4-C5 -176°; O3-C4-C5-C6 135°; C5-C6-C7-C8 -143°; O3-C4-B13-O14 -146° | 4.81
- 4: C1-C2-O3-C4 4°; C2-O3-C4-C5 -176°; O3-C4-C5-C6 101°; C5-C6-C7-C8 -39°; O3-C4-B13-O14 -142° | 6.32
- 5: C1-C2-O3-C4 -167°; C2-O3-C4-C5 -162°; O3-C4-C5-C6 -163°; C5-C6-C7-C8 -34°; O3-C4-B13-O14 -94° | 9.06